Acidities, computed (isolated molecules, 298.15 K, machine-learned potential, ±2 kJ/mol):

C#CCC(=O)CS

ion formed,atom,deprotonation enthalpy (kJ/mol)
C#C[CH-]C(=O)CS,C,1423.3
C#CCC(=O)C[S-],S,1425.0
C#CCC(=O)[CH-]S,C,1466.7
[C-]#CCC(=O)CS,C,1525.4

NC1CCSC(F)C1N

ion formed,atom,deprotonation enthalpy (kJ/mol)
[NH-]C1C(N)CCSC1F,N,1598.6
[NH-]C1CCSC(F)C1N,N,1602.4

Cc1ccc(NCC2(C(=O)Nc3cnccn3)CSC2)c(N)c1

ion formed,atom,deprotonation enthalpy (kJ/mol)
Cc1ccc(NCC2(C(=O)[N-]c3cnccn3)CSC2)c(N)c1,N,1389.2
Cc1ccc([N-]CC2(C(=O)Nc3cnccn3)CSC2)c(N)c1,N,1448.0
Cc1ccc(NCC2(C(=O)Nc3cnccn3)CSC2)c([NH-])c1,N,1467.0

CS(=O)C1CC1=O

ion formed,atom,deprotonation enthalpy (kJ/mol)
CS(=O)C1[CH-]C1=O,C,1448.8
CS(=O)[C-]1CC1=O,C,1455.2
[CH2-]S(=O)C1CC1=O,C,1532.3

C#CCP(CNC(=O)Nc1ccco1)c1sc(S)nc1SCC#N

ion formed,atom,deprotonation enthalpy (kJ/mol)
C#CCP(CNC(=O)Nc1ccco1)c1sc([S-])nc1SCC#N,S,1316.8
C#CCP(CNC(=O)[N-]c1ccco1)c1sc(S)nc1SCC#N,N,1400.3
C#CCP(C[N-]C(=O)Nc1ccco1)c1sc(S)nc1SCC#N,N,1404.9
C#CCP(CNC(=O)Nc1ccco1)c1sc(S)nc1S[CH-]C#N,C,1417.4
[C-]#CCP(CNC(=O)Nc1ccco1)c1sc(S)nc1SCC#N,C,1475.5

Cc1cc2ccc(C(N)=O)cc2o1

ion formed,atom,deprotonation enthalpy (kJ/mol)
Cc1cc2ccc(C([NH-])=O)cc2o1,N,1482.5

C=CC1NC1CCO

ion formed,atom,deprotonation enthalpy (kJ/mol)
C=CC1NC1CC[O-],O,1535.6
C=CC1[N-]C1CCO,N,1545.3

CC(=O)C1CC(O)OC1=O

ion formed,atom,deprotonation enthalpy (kJ/mol)
CC(=O)[C-]1CC(O)OC1=O,C,1411.9
[CH2-]C(=O)C1CC(O)OC1=O,C,1436.9

CC(=O)c1ccc(C(F)(F)F)s1

ion formed,atom,deprotonation enthalpy (kJ/mol)
[CH2-]C(=O)c1ccc(C(F)(F)F)s1,C,1472.0